Tautomeric equilibria, calculated (isolated molecules, 298.15 K, ±1.4 to 3 kJ/mol):

tautomer A	tautomer B	ΔH (A to B) (kJ/mol)	ΔG (A to B) (kJ/mol)
N#Cc1cc2c(o1)CC(=O)C=C2	N#Cc1cc2ccc(O)cc2o1	-58	-56
OC(=NCC1CC1)NCC(F)(F)F	O=C(NCC1CC1)NCC(F)(F)F	-75	-75
OC(=NCC(F)(F)F)NCC1CC1	O=C(NCC1CC1)NCC(F)(F)F	-67	-69
Nc1cnc(F)[nH]1	Nc1c[nH]c(F)n1	-8	-6
O=C1C=NC=C(Br)C1	Oc1cncc(Br)c1	-84	-80
CS(=O)(=O)c1nnsc1OC=CO	CS(=O)(=O)c1nnsc1OCC=O	-19	-19
C=C(O)Oc1ccc2cc(C(N)=O)oc2c1	CC(=O)Oc1ccc2cc(C(N)=O)oc2c1	-102	-104
CC(=O)Oc1ccc2cc(C(=N)O)oc2c1	CC(=O)Oc1ccc2cc(C(N)=O)oc2c1	-49	-51
C=C(O)Oc1ccc2cc(C(=N)O)oc2c1	CC(=O)Oc1ccc2cc(C(N)=O)oc2c1	-151	-156
CN(C)CN=C(O)C=C(N)O	CN(C)CNC(=O)CC(N)=O	-75	-81
CN(C)CNC(O)=CC(N)=O	CN(C)CNC(=O)CC(N)=O	-38	-41
CN(C)CN=C(O)CC(N)=O	CN(C)CNC(=O)CC(N)=O	-43	-46
CN(C)CN=C(O)CC(=N)O	CN(C)CNC(=O)CC(N)=O	-97	-99
Nc1ccc2[nH]c(C(F)(F)F)nc2c1	Nc1ccc2nc(C(F)(F)F)[nH]c2c1	-2	-2
CC#COC(O)=CC(=O)O	CC#COC(=O)CC(=O)O	-31	-37
CC#COC(=O)C=C(O)O	CC#COC(=O)CC(=O)O	-25	-31
NC(O)=C1COOO1	NC(=O)C1COOO1	-114	-113
N=C(O)C1COOO1	NC(=O)C1COOO1	-55	-56
CCCC(C)=C(C)O	CCCC(C)C(C)=O	-46	-47
C=C(O)C(C)CCC	CCCC(C)C(C)=O	-47	-49